## Reaction energies (calculated, gas phase, 298.15 K, machine-learned potential, ±0.7 kcal/mol)

| reaction | heat of reaction (kcal/mol) | Gibbs energy of reaction (kcal/mol) |
| --- | --- | --- |
| CCc1ccc(Cl)c(C(C)(C)C)c1 + Cl = CCc1cccc(C(C)(C)C)c1 + ClCl | 26.2 | 25.5 |
| CC(C)(C)c1cccc(CCCl)c1 + Cl = CCc1cccc(C(C)(C)C)c1 + ClCl | 29.1 | 28.5 |
| CC(=O)Nc1ccc2ccc(C(C)C)nc2c1Cl + Cl = CC(=O)Nc1ccc2ccc(C(C)C)nc2c1 + ClCl | 29.3 | 28.4 |
| CC(=O)O + CC(C)c1ccc2ccc(N)cc2n1 = CC(=O)Nc1ccc2ccc(C(C)C)nc2c1 + O | -0.9 | 0.5 |
| CN(C)c1ncccc1C(=O)O + N = CN(C)c1ncccc1C(N)=O + O | -1.6 | -1.8 |
| CN(C)c1ncc([N+](=O)[O-])cc1C(N)=O + O = CN(C)c1ncccc1C(N)=O + O[N+](=O)[O-] | 28.3 | 27.1 |
| CN(C)c1nonc1[N+](=O)[O-] + O = CN(C)c1cnon1 + O[N+](=O)[O-] | 17.1 | 15.5 |
| CN(CCl)c1cnon1 + Cl = CN(C)c1cnon1 + ClCl | 31.6 | 31.1 |
| OB(O)C1CCC(Cl)OC1 + Cl = OB(O)C1CCCOC1 + ClCl | 32.3 | 32.4 |
| OB(O)C1COCC(Cl)C1 + Cl = OB(O)C1CCCOC1 + ClCl | 30.9 | 30.5 |